Calculated geometry and vibrations (isolated molecules, Å, at the energy minimum):

**CSc1cnc(O)cc1CSc1nncn1C(F)F, C10H10F2N4OS2**

Frequencies (harmonic, cm-1): 15, 26, 31, 41, 66, 82, 96, 107, 117, 174, 182, 197, 233, 269, 291, 293, 342, 375, 405, 454, 470, 475, 490, 509, 525, 571, 618, 651, 664, 676, 699, 726, 735, 776, 786, 844, 854, 895, 907, 961, 964, 977, 989, 993, 1029, 1090, 1110, 1132, 1163, 1179, 1182, 1216, 1223, 1266, 1285, 1298, 1325, 1349, 1356, 1388, 1404, 1439, 1449, 1470, 1473, 1474, 1498, 1508, 1523, 1604, 1649, 3044, 3086, 3141, 3145, 3153, 3159, 3179, 3194, 3282, 3782
Zero-point energy: 128.4 kcal/mol
Entropy at 298.15 K (vibrations below 60 cm^-1 counted as 60): 579.3 J/(mol K)
Rotational constants (GHz): 0.409, 0.298, 0.256

29
C10H10F2N4OS2
H -2.88 1.91 -0.45
N 3.27 -1.31 -1.54
H 1.56 -1.44 1.32
H -0.51 0.59 -1.47
N 3.27 -0.13 -0.83
C -0.50 -2.06 1.26
S 1.57 1.91 -0.21
O -0.16 -3.36 1.13
C -2.17 2.64 -0.05
H -0.99 -3.85 1.08
C -0.06 -0.15 -2.12
N 1.30 -0.37 -1.76
S -1.76 2.22 1.67
C 1.27 1.25 1.47
H 1.76 -2.24 -2.72
H -2.65 3.61 -0.01
N -1.79 -1.77 1.30
C 0.53 -1.12 1.35
H -3.17 -0.25 1.48
H 2.20 0.84 1.84
H 0.99 2.12 2.05
C -1.18 0.56 1.48
H -1.28 2.70 -0.66
C 0.19 0.22 1.45
F -0.73 -1.32 -2.03
C 2.09 -1.43 -2.09
F -0.15 0.26 -3.40
C -2.11 -0.47 1.42
C 2.10 0.42 -0.96

**C=C(CO/C=C/F)c1ccncc1, C10H10FNO**

Frequencies (harmonic, cm-1): 31, 38, 76, 114, 156, 178, 219, 247, 353, 360, 377, 386, 450, 499, 529, 603, 676, 681, 716, 765, 767, 777, 844, 878, 927, 942, 978, 981, 1003, 1010, 1015, 1040, 1093, 1118, 1149, 1162, 1239, 1247, 1251, 1264, 1322, 1330, 1345, 1366, 1410, 1441, 1462, 1520, 1535, 1597, 1645, 1690, 1721, 2998, 3056, 3156, 3174, 3176, 3204, 3206, 3225, 3247, 3252
Zero-point energy: 113.3 kcal/mol
Entropy at 298.15 K (vibrations below 60 cm^-1 counted as 60): 452.4 J/(mol K)
Rotational constants (GHz): 1.601, 0.383, 0.326

23
C10H10FNO
H 3.40 1.45 -0.48
H -2.95 1.76 -1.68
C -2.53 1.23 -2.51
C -0.64 -0.36 0.94
C -1.43 0.29 -0.15
C -1.63 0.24 -2.49
C 3.01 -1.16 1.41
H -0.75 -1.31 2.83
C -1.28 -0.90 1.99
C 2.88 0.68 0.09
H -2.36 -0.93 2.02
H -2.50 0.14 0.01
C 1.49 0.67 0.11
C 0.83 -0.31 0.85
H -1.24 1.37 -0.19
H 3.64 -1.88 1.90
O -1.05 -0.29 -1.39
C 1.63 -1.26 1.50
H 1.19 -2.07 2.05
N 3.65 -0.21 0.72
H -1.29 -0.22 -3.40
F -3.00 1.64 -3.70
H 0.94 1.42 -0.44